Isomers (calculated, isolated molecules, 298.15 K)

**C7H7F3O3 (±0.6 kcal/mol)**

| isomer | enthalpy above the lowest of these (kcal/mol) |
| --- | --- |
| O=C(O)[C@@H]1CCC=C1OC(F)(F)F | 0.0 |
| CC(=O)O/C=C/C(=O)CC(F)(F)F | 6.7 |
| O=C(/C=C(\O)[C@@H]1CO1)CC(F)(F)F | 30.5 |
| C=C(CO/C=C/C=O)OC(F)(F)F | 42.8 |

**C10H10O5 (±0.2 kcal/mol)**

| isomer | enthalpy above the lowest of these (kcal/mol) |
| --- | --- |
| CC(=O)O/C(O)=C/C(=O)Cc1ccco1 | 0.0 |
| CC(=O)O/C(O)=C\C(=O)Cc1ccco1 | 8.5 |

**C9H12O4 (±0.2 kcal/mol)**

| isomer | enthalpy above the lowest of these (kcal/mol) |
| --- | --- |
| CC(=O)O/C(=C\CC(=O)O)C1CC1 | 0.0 |
| CC(=O)O/C(=C/CC(=O)O)C1CC1 | 1.3 |

**C16H12N4 (±0.9 kcal/mol)**

| isomer | enthalpy above the lowest of these (kcal/mol) |
| --- | --- |
| c1cnc2c(Cc3cccc4n[nH]nc34)cccc2c1 | 0.0 |
| C#Cc1ccc(NCc2ccc3ncncc3n2)cc1 | 29.0 |

**C15H20FNO2S (±0.3 kcal/mol)**

| isomer | enthalpy above the lowest of these (kcal/mol) |
| --- | --- |
| O[C@@H](COc1cc(F)ccn1)[C@@H]1C[C@H]2CCSC[C@@H]2C1 | 0.0 |
| O[C@@H](COc1cc(F)ccn1)[C@@H]1C[C@@H]2CCSC[C@H]2C1 | 0.5 |
| O[C@@H](COc1cc(F)ccn1)[C@@H]1C[C@H]2CSCC[C@H]2C1 | 1.2 |
| O[C@@H](COc1cc(F)ccn1)[C@@H]1C[C@H]2CCSC[C@H]2C1 | 1.4 |

**C12H22O3Si (±0.3 kcal/mol)**

| isomer | enthalpy above the lowest of these (kcal/mol) |
| --- | --- |
| C[Si](C)(C)CO[C@@H]1C[C@H]1OC(=O)C1CCC1 | 0.0 |
| C[Si](C)(C)CO[C@@H]1C[C@@H]1OC(=O)C1CCC1 | 1.1 |

**C12H9NS2 (±0.7 kcal/mol)**

| isomer | enthalpy above the lowest of these (kcal/mol) |
| --- | --- |
| N#Cc1scc2c3c(ccc12)CCSC3 | 0.0 |
| c1csc(Cc2ccnc3cscc23)c1 | 5.7 |

**C8H14N3O2P (±0.6 kcal/mol)**

| isomer | enthalpy above the lowest of these (kcal/mol) |
| --- | --- |
| COc1cnc([P@@](C)CCCO)nn1 | 0.0 |
| C=C(C[P@@](C)c1nonc1NC)OC | 36.5 |